Computed conformers (isolated molecules, atoms numbered as in the SMILES, hydrogens last, ±0.1 kcal/mol):

CC(=O)O[C@H]1C=C[C@@H]([C@@H]2CO2)C=C1:

{"conformer": "1", "shape": "C1-C2-O4-C5 -179°; C2-O4-C5-C6 78°; C7-C8-C9-C10 -91°", "delta_e_kcal_per_mol": 0.00}
{"conformer": "2", "shape": "C1-C2-O4-C5 179°; C2-O4-C5-C6 157°; C7-C8-C9-C10 30°", "delta_e_kcal_per_mol": 0.31}
{"conformer": "3", "shape": "C1-C2-O4-C5 -180°; C2-O4-C5-C6 -64°; C7-C8-C9-C10 -91°", "delta_e_kcal_per_mol": 1.96}
{"conformer": "4", "shape": "C1-C2-O4-C5 180°; C2-O4-C5-C6 -63°; C7-C8-C9-C10 30°", "delta_e_kcal_per_mol": 2.18}
{"conformer": "5", "shape": "C1-C2-O4-C5 179°; C2-O4-C5-C6 158°; C7-C8-C9-C10 144°", "delta_e_kcal_per_mol": 2.30}

CC(=O)O[C@H]1C=C[C@@H](C=O)C=C1:

{"conformer": "1", "shape": "C1-C2-O4-C5 180°; C2-O4-C5-C6 158°; C7-C8-C9-O10 -121°", "delta_e_kcal_per_mol": 0.00}
{"conformer": "2", "shape": "C1-C2-O4-C5 180°; C2-O4-C5-C6 158°; C7-C8-C9-O10 -6°", "delta_e_kcal_per_mol": 0.81}
{"conformer": "3", "shape": "C1-C2-O4-C5 180°; C2-O4-C5-C6 -65°; C7-C8-C9-O10 -120°", "delta_e_kcal_per_mol": 1.85}

CC(=O)O[C@H]1C=C[C@H](C=O)C=C1:

{"conformer": "1", "shape": "C1-C2-O4-C5 -179°; C2-O4-C5-C6 80°; C7-C8-C9-O10 117°", "delta_e_kcal_per_mol": 0.00}
{"conformer": "2", "shape": "C1-C2-O4-C5 -180°; C2-O4-C5-C6 158°; C7-C8-C9-O10 7°", "delta_e_kcal_per_mol": 0.83}
{"conformer": "3", "shape": "C1-C2-O4-C5 179°; C2-O4-C5-C6 -64°; C7-C8-C9-O10 9°", "delta_e_kcal_per_mol": 2.81}

CC(=O)O[C@H]1C=C[C@@H](CF)C=C1:

{"conformer": "1", "shape": "C1-C2-O4-C5 -179°; C2-O4-C5-C6 80°; C7-C8-C9-F10 -174°", "delta_e_kcal_per_mol": 0.00}
{"conformer": "2", "shape": "C1-C2-O4-C5 -179°; C2-O4-C5-C6 78°; C7-C8-C9-F10 63°", "delta_e_kcal_per_mol": 1.13}
{"conformer": "3", "shape": "C1-C2-O4-C5 -180°; C2-O4-C5-C6 -64°; C7-C8-C9-F10 -172°", "delta_e_kcal_per_mol": 1.89}
{"conformer": "4", "shape": "C1-C2-O4-C5 -180°; C2-O4-C5-C6 -63°; C7-C8-C9-F10 63°", "delta_e_kcal_per_mol": 5.35}

CC(=O)O[C@H]1C=C[C@H](CF)C=C1:

{"conformer": "1", "shape": "C1-C2-O4-C5 -179°; C2-O4-C5-C6 79°; C7-C8-C9-F10 173°", "delta_e_kcal_per_mol": 0.00}
{"conformer": "2", "shape": "C1-C2-O4-C5 179°; C2-O4-C5-C6 158°; C7-C8-C9-F10 -63°", "delta_e_kcal_per_mol": 0.94}
{"conformer": "3", "shape": "C1-C2-O4-C5 -179°; C2-O4-C5-C6 -64°; C7-C8-C9-F10 173°", "delta_e_kcal_per_mol": 2.85}

CC(=O)O[C@H]1C=C[C@@H](F)C=C1:

{"conformer": "1", "shape": "C1-C2-O4-C5 -179°; C2-O4-C5-C6 80°", "delta_e_kcal_per_mol": 0.00}
{"conformer": "2", "shape": "C1-C2-O4-C5 -180°; C2-O4-C5-C6 -65°", "delta_e_kcal_per_mol": 3.35}